## Computed conformers (gas phase, atoms numbered as in the SMILES, hydrogens last, machine-learned potential, ±0.004 eV)

### CC(=O)OC/C=C\c1cccc(C(C)(C)C)c1

| conformer | shape | relative energy (eV) |
| --- | --- | --- |
| 1 | C1-C2-O4-C5 -180°; C2-O4-C5-C6 178°; O4-C5-C6-C7 100°; C6-C7-C8-C9 137°; C11-C12-C13-C14 -6° | 0.000 |
| 2 | C1-C2-O4-C5 -178°; C2-O4-C5-C6 -179°; O4-C5-C6-C7 -145°; C6-C7-C8-C9 145°; C11-C12-C13-C14 -2° | 0.008 |
| 3 | C1-C2-O4-C5 180°; C2-O4-C5-C6 75°; O4-C5-C6-C7 93°; C6-C7-C8-C9 -37°; C11-C12-C13-C14 179° | 0.010 |
| 4 | C1-C2-O4-C5 177°; C2-O4-C5-C6 -87°; O4-C5-C6-C7 140°; C6-C7-C8-C9 135°; C11-C12-C13-C14 177° | 0.022 |
| 5 | C1-C2-O4-C5 180°; C2-O4-C5-C6 178°; O4-C5-C6-C7 145°; C6-C7-C8-C9 35°; C11-C12-C13-C14 179° | 0.029 |

### CC(=O)OC/C=C\c1cccc(C(F)(F)F)c1

| conformer | shape | relative energy (eV) |
| --- | --- | --- |
| 1 | C1-C2-O4-C5 -178°; C2-O4-C5-C6 74°; O4-C5-C6-C7 90°; C6-C7-C8-C9 145°; C11-C12-C13-F14 6° | 0.000 |
| 2 | C1-C2-O4-C5 178°; C2-O4-C5-C6 -75°; O4-C5-C6-C7 -93°; C6-C7-C8-C9 38°; C11-C12-C13-F14 92° | 0.013 |
| 3 | C1-C2-O4-C5 177°; C2-O4-C5-C6 180°; O4-C5-C6-C7 94°; C6-C7-C8-C9 142°; C11-C12-C13-F14 -165° | 0.019 |
| 4 | C1-C2-O4-C5 179°; C2-O4-C5-C6 178°; O4-C5-C6-C7 143°; C6-C7-C8-C9 37°; C11-C12-C13-F14 32° | 0.035 |
| 5 | C1-C2-O4-C5 -180°; C2-O4-C5-C6 -82°; O4-C5-C6-C7 -136°; C6-C7-C8-C9 -39°; C11-C12-C13-F14 -162° | 0.043 |

### CC(=O)OC/C=C\c1cccc(C(N)=O)c1

| conformer | shape | relative energy (eV) |
| --- | --- | --- |
| 1 | C1-C2-O4-C5 -176°; C2-O4-C5-C6 110°; O4-C5-C6-C7 -130°; C6-C7-C8-C9 -136°; C11-C12-C13-N14 168°; hydrogen bond N14-H···O3 2.06 Å | 0.000 |
| 2 | C1-C2-O4-C5 178°; C2-O4-C5-C6 -139°; O4-C5-C6-C7 110°; C6-C7-C8-C9 140°; C11-C12-C13-N14 -159°; hydrogen bond N14-H···O3 2.03 Å | 0.016 |
| 3 | C1-C2-O4-C5 -173°; C2-O4-C5-C6 131°; O4-C5-C6-C7 -43°; C6-C7-C8-C9 136°; C11-C12-C13-N14 -156°; hydrogen bond N14-H···O3 2.01 Å | 0.022 |
| 4 | C1-C2-O4-C5 -177°; C2-O4-C5-C6 74°; O4-C5-C6-C7 90°; C6-C7-C8-C9 143°; C11-C12-C13-N14 -168° | 0.088 |

### CC(=O)OC/C=C/c1cccc(CN)c1

| conformer | shape | relative energy (eV) |
| --- | --- | --- |
| 1 | C1-C2-O4-C5 180°; C2-O4-C5-C6 77°; O4-C5-C6-C7 112°; C6-C7-C8-C9 -10°; C11-C12-C13-N14 144° | 0.000 |
| 2 | C1-C2-O4-C5 180°; C2-O4-C5-C6 -175°; O4-C5-C6-C7 -122°; C6-C7-C8-C9 -170°; C11-C12-C13-N14 149° | 0.014 |
| 3 | C1-C2-O4-C5 -180°; C2-O4-C5-C6 178°; O4-C5-C6-C7 123°; C6-C7-C8-C9 13°; C11-C12-C13-N14 144° | 0.018 |
| 4 | C1-C2-O4-C5 -179°; C2-O4-C5-C6 -177°; O4-C5-C6-C7 -123°; C6-C7-C8-C9 12°; C11-C12-C13-N14 -87° | 0.023 |
| 5 | C1-C2-O4-C5 -179°; C2-O4-C5-C6 -178°; O4-C5-C6-C7 -122°; C6-C7-C8-C9 11°; C11-C12-C13-N14 92° | 0.024 |

### CC(=O)OC/C=C\c1cccc(CN)c1

| conformer | shape | relative energy (eV) |
| --- | --- | --- |
| 1 | C1-C2-O4-C5 176°; C2-O4-C5-C6 -161°; O4-C5-C6-C7 99°; C6-C7-C8-C9 140°; C11-C12-C13-N14 -161° | 0.000 |
| 2 | C1-C2-O4-C5 -172°; C2-O4-C5-C6 132°; O4-C5-C6-C7 -44°; C6-C7-C8-C9 131°; C11-C12-C13-N14 -75°; hydrogen bond N14-H···O3 2.23 Å | 0.041 |
| 3 | C1-C2-O4-C5 173°; C2-O4-C5-C6 -167°; O4-C5-C6-C7 94°; C6-C7-C8-C9 143°; C11-C12-C13-N14 142° | 0.055 |
| 4 | C1-C2-O4-C5 -179°; C2-O4-C5-C6 75°; O4-C5-C6-C7 93°; C6-C7-C8-C9 143°; C11-C12-C13-N14 81° | 0.074 |
| 5 | C1-C2-O4-C5 -179°; C2-O4-C5-C6 -179°; O4-C5-C6-C7 100°; C6-C7-C8-C9 142°; C11-C12-C13-N14 41° | 0.097 |

### CC(=O)OC/C=C\c1cccc(CO)c1

| conformer | shape | relative energy (eV) |
| --- | --- | --- |
| 1 | C1-C2-O4-C5 178°; C2-O4-C5-C6 141°; O4-C5-C6-C7 -106°; C6-C7-C8-C9 -135°; C11-C12-C13-O14 89°; hydrogen bond O14-H···O3 2.04 Å | 0.000 |
| 2 | C1-C2-O4-C5 173°; C2-O4-C5-C6 -166°; O4-C5-C6-C7 94°; C6-C7-C8-C9 142°; C11-C12-C13-O14 144° | 0.054 |
| 3 | C1-C2-O4-C5 179°; C2-O4-C5-C6 -76°; O4-C5-C6-C7 -93°; C6-C7-C8-C9 -145°; C11-C12-C13-O14 -53° | 0.066 |
| 4 | C1-C2-O4-C5 -179°; C2-O4-C5-C6 75°; O4-C5-C6-C7 93°; C6-C7-C8-C9 -36°; C11-C12-C13-O14 50° | 0.073 |
| 5 | C1-C2-O4-C5 177°; C2-O4-C5-C6 -90°; O4-C5-C6-C7 139°; C6-C7-C8-C9 134°; C11-C12-C13-O14 -16° | 0.126 |